Computed reaction enthalpies from bond strengths (gas phase, 298.15 K, bond dissociation enthalpies in kJ/mol, ±2 kJ/mol)

C1NC2CNC2CS1 + hydrogen chloride (Cl) → ClC1NC2CNC2CS1 + hydrogen ([H][H]): ΔH 53.1 kJ/mol
  broken: C-H in C1NC2CNC2CS1 376.9, Cl-H in hydrogen chloride (Cl) 431.1
  formed: C-Cl in ClC1NC2CNC2CS1 319.5, H-H in hydrogen ([H][H]) 435.4

C1NC2CSC2O1 + chlorine (ClCl) → hydrogen chloride (Cl) + ClC12CSC1OCN2: ΔH -122.9 kJ/mol
  broken: H-C in C1NC2CSC2O1 416.1, Cl-Cl in chlorine (ClCl) 242.0
  formed: H-Cl in hydrogen chloride (Cl) 431.1, C-Cl in ClC12CSC1OCN2 349.9

C1NC2CSNC2CO1 + hydrogen chloride (Cl) → ClC1SNC2COCNC21 + hydrogen ([H][H]): ΔH 58.7 kJ/mol
  broken: C-H in C1NC2CSNC2CO1 377.8, Cl-H in hydrogen chloride (Cl) 431.1
  formed: C-Cl in ClC1SNC2COCNC21 314.8, H-H in hydrogen ([H][H]) 435.4